Computed reaction enthalpies from bond strengths (gas phase, 298.15 K, bond dissociation enthalpies in kJ/mol, from a machine-learned potential, ±2 kJ/mol)

CC(C)CC(=O)N(C)CS + [H][H] (hydrogen) -> C (methane) + CC(C)CC(=O)NCS: ΔH -78.5 kJ/mol
  broken: C-N in CC(C)CC(=O)N(C)CS 375.0, H-H in [H][H] (hydrogen) 435.4
  formed: C-H in C (methane) 438.0, N-H in CC(C)CC(=O)NCS 450.9